Calculated conformers (gas phase, atoms numbered as in the SMILES, hydrogens last, machine-learned potential, ±0.1 kcal/mol):

COC(=O)[C@@H]1[C@H](CCCc2ccc3nsnc3c2)CS[C@H]1C#N

conformer	shape	ΔE (kcal/mol)
1	C1-O2-C3-O4 0°; O2-C3-C5-C6 -72°; C5-C6-C7-C8 177°; C6-C7-C8-C9 -60°; C7-C8-C9-C10 -55°	0.00
2	C1-O2-C3-O4 2°; O2-C3-C5-C6 169°; C5-C6-C7-C8 82°; C6-C7-C8-C9 -110°; C7-C8-C9-C10 69°	0.98
3	C1-O2-C3-O4 -1°; O2-C3-C5-C6 -8°; C5-C6-C7-C8 59°; C6-C7-C8-C9 -166°; C7-C8-C9-C10 68°	1.52
4	C1-O2-C3-O4 0°; O2-C3-C5-C6 -72°; C5-C6-C7-C8 -180°; C6-C7-C8-C9 -62°; C7-C8-C9-C10 -60°	1.86
5	C1-O2-C3-O4 0°; O2-C3-C5-C6 90°; C5-C6-C7-C8 63°; C6-C7-C8-C9 179°; C7-C8-C9-C10 -61°	2.57

C[Si](C)(C)c1ccc(CCO)cc1

conformer	shape	ΔE (kcal/mol)
1	C1-Si2-C5-C6 119°; C7-C8-C9-C10 82°; C8-C9-C10-O11 62°; C9-C10-O11-H29 -58°	0.00
2	C1-Si2-C5-C6 180°; C7-C8-C9-C10 89°; C8-C9-C10-O11 -180°; C9-C10-O11-H29 -179°	1.21
3	C1-Si2-C5-C6 -147°; C7-C8-C9-C10 89°; C8-C9-C10-O11 178°; C9-C10-O11-H29 65°	1.43
4	C1-Si2-C5-C6 149°; C7-C8-C9-C10 85°; C8-C9-C10-O11 -177°; C9-C10-O11-H29 -64°	1.44
5	C1-Si2-C5-C6 -176°; C7-C8-C9-C10 95°; C8-C9-C10-O11 69°; C9-C10-O11-H29 -173°	1.65

O=C(O)C/C(=N/O)c1ccc([N+](=O)[O-])cc1

conformer	shape	ΔE (kcal/mol)
1	O1-C2-O3-H17 -1°; O1-C2-C4-C5 -10°; C2-C4-C5-N6 112°; C5-N6-O7-H20 -179°; C4-C5-C8-C9 123°	0.00
2	O1-C2-O3-H17 0°; O1-C2-C4-C5 -1°; C2-C4-C5-N6 99°; C5-N6-O7-H20 177°; C4-C5-C8-C9 57°	0.49
3	O1-C2-O3-H17 0°; O1-C2-C4-C5 133°; C2-C4-C5-N6 128°; C5-N6-O7-H20 -176°; C4-C5-C8-C9 -40°	0.57